Calculated deprotonation enthalpies of CN(CC1CC1)C(=O)CF (isolated molecules, 298.15 K, machine-learned potential, ±2 kJ/mol):

ion formed,atom,deprotonation enthalpy (kJ/mol)
CN(CC1CC1)C(=O)[CH-]F,C,1559.8